# Binding of pairs of molecules, computed (gas phase, best geometry found, against the relaxed molecules far apart, machine-learned potential, ±0.4 kJ/mol)

{"pair": "C=NCC(C)=O with acetone, CC(C)=O", "energy_gained_on_contact_kj_per_mol": 28.8}
{"pair": "CC[C@@H](C)CN with ethylene oxide, C1CO1", "energy_gained_on_contact_kj_per_mol": 20.5}
{"pair": "O=CCC(=O)S with chlorobenzene, Clc1ccccc1", "energy_gained_on_contact_kj_per_mol": 22.1}
{"pair": "CN(C=O)CBr with ethylene oxide, C1CO1", "energy_gained_on_contact_kj_per_mol": 27.2}
{"pair": "N=C=NCCN with uracil, O=c1cc[nH]c(=O)[nH]1", "energy_gained_on_contact_kj_per_mol": 59.3}
{"pair": "[SiH3][C@@H]1C=CC1 with fluoromethane, CF", "energy_gained_on_contact_kj_per_mol": 9.1}

23
C=NCC(C)=O and CC(C)=O, energy gained on contact 28.8 kJ/mol
C 2.0526 0.4816 2.1359
N 2.0423 1.2826 1.1510
C 0.7336 1.6135 0.6188
C 0.6065 1.2468 -0.8491
C 1.8564 1.2333 -1.6786
O -0.4854 0.9928 -1.3147
H 3.0085 0.2038 2.5661
H 1.1461 0.0499 2.5617
H -0.0930 1.1477 1.1603
H 0.6158 2.7005 0.6647
H 2.4680 0.3825 -1.3774
H 2.4534 2.1222 -1.4823
H 1.5968 1.1554 -2.7296
C -2.7250 -0.7491 0.4028
C -1.3808 -1.4200 0.3322
C -1.0890 -2.2057 -0.9172
O -0.5667 -1.3193 1.2282
H -2.8595 -0.2817 1.3733
H -2.7728 0.0068 -0.3810
H -3.5211 -1.4710 0.2213
H -1.8441 -2.9797 -1.0562
H -0.1034 -2.6564 -0.8538
H -1.1392 -1.5366 -1.7764

22
O=CCC(=O)S and Clc1ccccc1, energy gained on contact 22.1 kJ/mol
O -1.2956 -0.4783 -3.0910
C -0.5641 0.0947 -2.3212
C 0.5893 -0.6029 -1.6398
C 1.7632 0.3090 -1.3771
O 1.7550 1.4977 -1.5581
S 3.1881 -0.5652 -0.7442
H -0.7136 1.1520 -2.0606
H 0.2369 -0.9691 -0.6692
H 0.8942 -1.4721 -2.2215
H 3.9356 0.5419 -0.6664
Cl -1.2865 2.8560 0.2833
C -1.0225 1.2623 0.9011
C 0.1768 0.9701 1.5395
C 0.3857 -0.3156 2.0273
C -0.5927 -1.2940 1.8753
C -1.7867 -0.9850 1.2307
C -2.0090 0.2968 0.7383
H 0.9299 1.7372 1.6423
H 1.3180 -0.5513 2.5197
H -0.4247 -2.2912 2.2553
H -2.5484 -1.7410 1.1051
H -2.9290 0.5481 0.2314